**Enthalpies of homolysis (computed, isolated molecules, 298.15 K, ±0.02 eV)**

**CC(=O)OCC(O)C#N**

bond  radicals formed                            enthalpy of homolysis (eV)
C-C   [CH2]OC(C)=O + N#C[CH]O                    3.390
C-H   CC(=O)OC[C](O)C#N + [H] (hydrogen atom)    3.646
C-O   CC(=O)OC[CH]C#N + [OH] (hydroxyl radical)  3.773
C-O   CC([O])=O + [CH2]C(O)C#N                   3.935
C-C   [CH3] (methyl radical) + N#CC(O)CO[C]=O    4.217
C-H   [CH2]C(=O)OCC(O)C#N + [H] (hydrogen atom)  4.286
C-H   CC(=O)O[CH]C(O)C#N + [H] (hydrogen atom)   4.378
C-O   C[C]=O (acetyl radical) + N#CC(O)C[O]      4.386
C-C   CC(=O)OC[CH]O + [C]#N                      4.723
O-H   CC(=O)OCC([O])C#N + [H] (hydrogen atom)    4.759

**CC(=O)OCC(O)O**

bond  radicals formed                          enthalpy of homolysis (eV)
C-O   CC([O])=O + [CH2]C(O)O                   3.915
C-C   [CH2]OC(C)=O + O[CH]O                    3.954
C-H   CC(=O)OC[C](O)O + [H] (hydrogen atom)    4.044
C-O   CC(=O)OC[CH]O + [OH] (hydroxyl radical)  4.144
C-C   [CH3] (methyl radical) + O=[C]OCC(O)O    4.158
C-H   [CH2]C(=O)OCC(O)O + [H] (hydrogen atom)  4.278
C-O   C[C]=O (acetyl radical) + [O]CC(O)O      4.350
C-H   CC(=O)O[CH]C(O)O + [H] (hydrogen atom)   4.377
O-H   CC(=O)OCC([O])O + [H] (hydrogen atom)    4.675